## Vibrations of C=CCNc1nnc(S)s1, C5H7N3S2, computed (isolated molecules, harmonic)

Vibrational wavenumbers, cm⁻¹: 46, 56, 97, 132, 176, 186, 243, 313, 348, 365, 422, 483, 510, 562, 610, 620, 679, 749, 760, 912, 929, 947, 977, 1031, 1064, 1093, 1108, 1178, 1243, 1301, 1312, 1373, 1461, 1470, 1482, 1518, 1568, 1692, 2704, 3070, 3125, 3142, 3174, 3237, 3606
Zero-point energy: 3.290 eV
Entropy at 298.15 K (vibrations below 60 cm^-1 counted as 60): 430.4 J/(mol K)
Rotational constants (GHz): 3.077, 0.444, 0.418